# Bond dissociation enthalpies (calculated, gas phase, 298.15 K, ±2 kJ/mol)

## C=CC=CP(C)C

bond: radicals formed | bond dissociation enthalpy (kJ/mol)
C-P: C=CC=C[P]C + methyl radical, [CH3] | 284.4
C-P: [CH]=CC=C + C[P]C | 357.7
C-H: [CH2]P(C)C=CC=C + hydrogen atom, [H] | 408.9
C-H: C=[C]C=CP(C)C + hydrogen atom, [H] | 420.0
C-H: C=C[C]=CP(C)C + hydrogen atom, [H] | 421.9
C-H: C=CC=[C]P(C)C + hydrogen atom, [H] | 428.4
C-H: [CH]=CC=CP(C)C + hydrogen atom, [H] | 468.1
C-C: vinyl radical, [CH]=C + [CH]=CP(C)C | 480.1

## C=C(C1CO1)C(F)(F)F

C-H: C=C([C]1CO1)C(F)(F)F + hydrogen atom, [H] | 394.4
C-H: C=C(C1[CH]O1)C(F)(F)F + hydrogen atom, [H] | 439.9
C-C: C=[C]C1CO1 + F[C](F)F | 447.8
C-C: C=[C]C(F)(F)F + [CH]1CO1 | 457.9
C-H: [CH]=C(C1CO1)C(F)(F)F + hydrogen atom, [H] | 478.1
C-F: C=C([C](F)F)C1CO1 + fluorine atom, [F] | 490.0

## OB(O)C=C=Cc1ccco1

C-H: OB(O)[C]=C=Cc1ccco1 + hydrogen atom, [H] | 326.6
C-H: OB(O)C=C=[C]c1ccco1 + hydrogen atom, [H] | 355.3
C-B: O[B]O + [CH]=C=Cc1ccco1 | 376.0
C-C: [CH]=C=CB(O)O + [c]1ccco1 | 431.5
O-H: [O]B(O)C=C=Cc1ccco1 + hydrogen atom, [H] | 487.7
C-H: OB(O)C=C=Cc1c[c]co1 + hydrogen atom, [H] | 501.9
C-H: OB(O)C=C=Cc1cc[c]o1 + hydrogen atom, [H] | 502.5
C-H: OB(O)C=C=Cc1[c]cco1 + hydrogen atom, [H] | 502.8
B-O: hydroxyl radical, [OH] + O[B]C=C=Cc1ccco1 | 627.5

## CC#CC=CC1CC1

C-H: [CH2]C#CC=CC1CC1 + hydrogen atom, [H] | 364.4
C-H: CC#CC=C[C]1CC1 + hydrogen atom, [H] | 385.8
C-H: CC#C[C]=CC1CC1 + hydrogen atom, [H] | 427.2
C-H: CC#CC=[C]C1CC1 + hydrogen atom, [H] | 459.5
C-H: CC#CC=CC1[CH]C1 + hydrogen atom, [H] | 461.4
C-C: [CH]=CC#CC + [CH]1CC1 | 477.1
C-C: methyl radical, [CH3] + [C]#CC=CC1CC1 | 504.2
C-C: [C]#CC + [CH]=CC1CC1 | 582.1